## Calculated geometry and vibrations (isolated molecules, Å, at the energy minimum)

### N[SiH2]OCC=O, C2H7NO2Si

13
N[SiH2]OCC=O C2H7NO2Si
N 0.923 0.497 -1.977
Si -0.553 0.147 -1.229
O -0.815 0.778 0.279
C -0.674 0.079 1.471
C 0.626 -0.668 1.594
O 1.416 -0.783 0.689
H 1.796 0.210 -1.569
H 1.020 1.287 -2.588
H -0.762 -1.307 -1.097
H -1.576 0.773 -2.080
H -0.739 0.777 2.310
H -1.474 -0.660 1.618
H 0.813 -1.131 2.578

Vibrational wavenumbers, cm⁻¹: 80, 135, 151, 218, 240, 294, 331, 425, 590, 692, 733, 785, 826, 882, 901, 910, 962, 983, 1107, 1226, 1287, 1393, 1402, 1474, 1582, 1790, 2250, 2276, 2946, 2982, 3053, 3606, 3710
Zero-point energy: 252.5 kJ/mol
Entropy at 298.15 K (vibrations below 60 cm^-1 counted as 60): 360.7 J/(mol K)
Rotational constants (GHz): 4.674, 2.339, 1.711

### CC(=O)N[C@@H]1CCCC[C@@H]1C(C)C, C11H21NO

34
CC(=O)N[C@@H]1CCCC[C@@H]1C(C)C C11H21NO
C -3.580 -1.011 -0.585
C -2.620 -0.229 0.281
O -2.888 0.056 1.436
N -1.441 0.097 -0.310
C -0.388 0.830 0.376
C -0.264 2.252 -0.175
C 0.270 2.270 -1.602
C 1.603 1.539 -1.680
C 1.491 0.116 -1.139
C 0.954 0.084 0.295
C 0.886 -1.336 0.877
C 0.297 -1.342 2.286
C 2.263 -1.996 0.899
H -3.324 -0.980 -1.642
H -4.581 -0.617 -0.439
H -3.576 -2.048 -0.251
H -1.315 -0.155 -1.273
H -0.716 0.888 1.410
H -1.237 2.741 -0.112
H 0.422 2.807 0.471
H -0.450 1.792 -2.273
H 0.374 3.299 -1.948
H 1.971 1.521 -2.707
H 2.344 2.084 -1.088
H 0.834 -0.475 -1.788
H 2.467 -0.365 -1.182
H 1.651 0.657 0.921
H 0.231 -1.932 0.232
H 0.872 -0.681 2.940
H -0.742 -1.019 2.308
H 0.343 -2.345 2.710
H 2.210 -2.965 1.395
H 2.665 -2.160 -0.099
H 2.973 -1.378 1.453

Vibrational wavenumbers, cm⁻¹: 24, 52, 66, 75, 97, 133, 177, 216, 232, 244, 272, 292, 338, 376, 382, 434, 438, 443, 458, 501, 569, 615, 633, 642, 791, 831, 856, 887, 913, 922, 933, 950, 969, 981, 1003, 1026, 1044, 1058, 1058, 1087, 1106, 1123, 1149, 1169, 1196, 1201, 1237, 1265, 1270, 1287, 1308, 1339, 1346, 1357, 1365, 1373, 1381, 1387, 1397, 1408, 1410, 1413, 1428, 1478, 1484, 1494, 1495, 1497, 1499, 1508, 1509, 1513, 1531, 1552, 1742, 2984, 2998, 3014, 3015, 3023, 3024, 3029, 3030, 3054, 3076, 3078, 3086, 3092, 3094, 3102, 3118, 3121, 3128, 3132, 3155, 3656
Zero-point energy: 814.9 kJ/mol
Entropy at 298.15 K (vibrations below 60 cm^-1 counted as 60): 499.1 J/(mol K)
Rotational constants (GHz): 0.869, 0.677, 0.463

### CC(C)(C)c1c(NO)sc2cc(C(N)=O)ncc12, C12H15N3O2S

33
CC(C)(C)c1c(NO)sc2cc(C(N)=O)ncc12 C12H15N3O2S
C -2.949 -0.053 1.655
C -1.932 0.364 0.590
C -1.736 1.879 0.736
C -2.562 0.028 -0.769
C -0.584 -0.337 0.727
C -0.188 -1.224 1.695
N -0.870 -1.655 2.854
O -0.272 -2.848 3.355
S 1.448 -1.800 1.547
C 1.680 -0.821 0.152
C 2.841 -0.725 -0.604
C 2.807 0.124 -1.694
C 4.039 0.263 -2.540
N 3.898 1.105 -3.585
O 5.063 -0.346 -2.284
N 1.725 0.843 -2.046
C 0.624 0.734 -1.316
C 0.522 -0.097 -0.184
H -2.586 0.134 2.664
H -3.858 0.531 1.514
H -3.232 -1.103 1.552
H -2.691 2.389 0.601
H -1.359 2.115 1.731
H -1.033 2.282 0.011
H -3.515 0.550 -0.869
H -2.751 -1.044 -0.842
H -1.935 0.309 -1.611
H -1.826 -1.906 2.645
H -0.010 -2.597 4.245
H 3.747 -1.269 -0.378
H 3.021 1.577 -3.715
H 4.681 1.260 -4.190
H -0.207 1.338 -1.645

Vibrational wavenumbers, cm⁻¹: 50, 54, 65, 94, 102, 122, 171, 192, 204, 206, 221, 238, 273, 286, 297, 320, 325, 338, 363, 382, 403, 413, 445, 455, 482, 497, 535, 554, 559, 598, 638, 645, 677, 731, 753, 802, 805, 815, 850, 894, 925, 943, 948, 952, 967, 989, 1051, 1055, 1059, 1088, 1100, 1172, 1230, 1243, 1246, 1254, 1301, 1317, 1353, 1378, 1380, 1401, 1405, 1418, 1434, 1462, 1489, 1495, 1501, 1504, 1511, 1522, 1538, 1560, 1584, 1597, 1625, 1758, 3023, 3035, 3038, 3095, 3105, 3108, 3125, 3140, 3146, 3204, 3216, 3566, 3598, 3748, 3818
Zero-point energy: 691.3 kJ/mol
Entropy at 298.15 K (vibrations below 60 cm^-1 counted as 60): 559.0 J/(mol K)
Rotational constants (GHz): 0.662, 0.243, 0.186